Conformers, calculated (isolated molecules, atoms numbered as in the SMILES, hydrogens last, ±0.004 eV)

CN1CSC[C@@](CO)(C(C)(C)C)C1:

conformer,shape,relative energy (eV)
1,C5-C6-C7-O8 37°; C6-C7-O8-H23 -86°; C5-C6-C9-C10 46°; C1 on N2 equatorial; C7 on C6 axial; C9 on C6 equatorial,0.000
2,C5-C6-C7-O8 177°; C6-C7-O8-H23 156°; C5-C6-C9-C10 -79°; C1 on N2 equatorial; C7 on C6 axial; C9 on C6 equatorial,0.064
3,C5-C6-C7-O8 -47°; C6-C7-O8-H23 -47°; C5-C6-C9-C10 -166°; C1 on N2 equatorial; C7 on C6 axial; C9 on C6 equatorial; hydrogen bond O8-H···N2 2.11 Å,0.109
4,C5-C6-C7-O8 66°; C6-C7-O8-H23 -165°; C5-C6-C9-C10 -44°,0.163
5,C5-C6-C7-O8 67°; C6-C7-O8-H23 -89°; C5-C6-C9-C10 -45°,0.188

CN1CSC[C@@H]1Nc1cc(C(=O)CCCO)ccc1S:

conformer,shape,relative energy (eV)
1,C5-C6-N7-C8 -178°; C6-N7-C8-C9 -19°; C9-C10-C11-O12 -3°; C10-C11-C13-C14 179°; C11-C13-C14-C15 -177°,0.000
2,C5-C6-N7-C8 176°; C6-N7-C8-C9 -12°; C9-C10-C11-O12 0°; C10-C11-C13-C14 -179°; C11-C13-C14-C15 -84°; hydrogen bond O16-H···O12 2.06 Å,0.001
3,C5-C6-N7-C8 -175°; C6-N7-C8-C9 -21°; C9-C10-C11-O12 0°; C10-C11-C13-C14 179°; C11-C13-C14-C15 -178°,0.043
4,C5-C6-N7-C8 -177°; C6-N7-C8-C9 -18°; C9-C10-C11-O12 -11°; C10-C11-C13-C14 110°; C11-C13-C14-C15 -69°,0.053
5,C5-C6-N7-C8 -177°; C6-N7-C8-C9 -19°; C9-C10-C11-O12 1°; C10-C11-C13-C14 -84°; C11-C13-C14-C15 -177°,0.055

CN1CSCC[C@@H]1[C@@H](O)c1ccno1:

conformer,shape,relative energy (eV)
1,C6-C7-C8-O9 -176°; C7-C8-O9-H26 23°; C7-C8-C10-C11 -126°; C1 on N2 axial; C8 on C7 equatorial; hydrogen bond O9-H···N2 2.05 Å,0.000
2,C6-C7-C8-O9 -72°; C7-C8-O9-H26 -26°; C7-C8-C10-C11 -120°; C1 on N2 equatorial; C8 on C7 equatorial; hydrogen bond O9-H···N2 2.12 Å,0.003
3,C6-C7-C8-O9 59°; C7-C8-O9-H26 74°; C7-C8-C10-C11 120°; C1 on N2 axial; C8 on C7 equatorial,0.056
4,C6-C7-C8-O9 61°; C7-C8-O9-H26 178°; C7-C8-C10-C11 -78°; C1 on N2 axial; C8 on C7 equatorial,0.059
5,C6-C7-C8-O9 -45°; C7-C8-O9-H26 -175°; C7-C8-C10-C11 -108°; C1 on N2 axial; C8 on C7 equatorial,0.077

CN1CSCC[C@@H]1C[C@@H]1CCC[C@@H]2CCCC[C@H]21:

conformer,shape,relative energy (eV)
1,C6-C7-C8-C9 -180°; C7-C8-C9-C10 -54°; C1 on N2 axial; C8 on C7 equatorial; C8 on C9 equatorial; C14 on C13 equatorial; C17 on C18 equatorial; C12 on C13 equatorial; C9 on C18 equatorial,0.000
2,C6-C7-C8-C9 78°; C7-C8-C9-C10 -135°; C1 on N2 axial; C8 on C7 equatorial; C8 on C9 equatorial; C14 on C13 equatorial; C17 on C18 equatorial; C12 on C13 equatorial; C9 on C18 equatorial,0.067
3,C6-C7-C8-C9 93°; C7-C8-C9-C10 65°; C1 on N2 axial; C8 on C7 equatorial; C8 on C9 equatorial; C14 on C13 equatorial; C17 on C18 equatorial; C12 on C13 equatorial; C9 on C18 equatorial,0.126
4,C6-C7-C8-C9 -57°; C7-C8-C9-C10 -118°; C1 on N2 axial; C8 on C7 equatorial; C8 on C9 equatorial; C14 on C13 equatorial; C17 on C18 equatorial; C12 on C13 equatorial; C9 on C18 equatorial,0.267
5,C6-C7-C8-C9 178°; C7-C8-C9-C10 -58°,0.291

CN1CSCC[C@@H]1C[C@H]1CCC[C@@H]2CCCC[C@@H]21:

conformer,shape,relative energy (eV)
1,C6-C7-C8-C9 169°; C7-C8-C9-C10 134°,0.000
2,C6-C7-C8-C9 55°; C7-C8-C9-C10 55°,0.029
3,C6-C7-C8-C9 100°; C7-C8-C9-C10 174°,0.050
4,C6-C7-C8-C9 62°; C7-C8-C9-C10 135°,0.083
5,C6-C7-C8-C9 -174°; C7-C8-C9-C10 153°,0.153

CN1CSCC[C@@H]1C[C@H]1CCC[C@@H]2CCCC[C@H]21:

conformer,shape,relative energy (eV)
1,C6-C7-C8-C9 98°; C7-C8-C9-C10 -63°; C1 on N2 axial; C8 on C7 equatorial; C8 on C9 axial; C14 on C13 equatorial; C17 on C18 equatorial; C12 on C13 equatorial; C9 on C18 equatorial,0.000
2,C6-C7-C8-C9 139°; C7-C8-C9-C10 -69°; C1 on N2 axial; C8 on C7 equatorial; C8 on C9 axial; C14 on C13 equatorial; C17 on C18 equatorial; C12 on C13 equatorial; C9 on C18 equatorial,0.028
3,C6-C7-C8-C9 152°; C7-C8-C9-C10 -53°; C1 on N2 axial; C8 on C7 equatorial; C8 on C9 axial; C14 on C13 equatorial; C17 on C18 equatorial; C12 on C13 equatorial; C9 on C18 equatorial,0.052
4,C6-C7-C8-C9 79°; C7-C8-C9-C10 72°,0.104
5,C6-C7-C8-C9 164°; C7-C8-C9-C10 73°,0.143